Calculated positions (Å) and forces (eV/Å, ±0.009), a distorted molecule. Atoms in the order of the SMILES, hydrogens last

## C#CCOC(=N)C[C@@H]1CO1

Energy above the relaxed shape: 0.844 eV

atom x y z Fx Fy Fz
C1 -2.559 1.397 -3.757 0.065 -0.023 0.038
C2 -1.585 1.045 -3.142 -0.058 -0.160 0.749
C3 -0.387 0.623 -2.429 0.632 -0.330 0.968
O4 -0.626 0.334 -0.970 -8.827 3.506 -7.459
C5 0.275 -0.006 -0.276 6.475 -2.404 4.907
N6 1.441 -0.165 -0.742 1.427 -0.361 0.195
C7 -0.205 -0.172 1.144 0.304 -0.227 0.498
C8 0.704 -1.034 1.962 -0.004 0.031 0.066
C9 0.971 -0.746 3.368 0.024 0.014 0.009
O10 1.943 -0.435 2.365 -0.048 -0.016 0.028
H11 -3.418 1.708 -4.296 -0.023 0.015 -0.047
H12 0.385 1.391 -2.469 -0.035 -0.067 0.051
H13 0.029 -0.284 -2.862 -0.005 0.023 0.071
H14 2.086 -0.424 -0.004 0.042 0.008 -0.072
H15 -1.207 -0.601 1.119 0.004 -0.013 -0.009
H16 -0.288 0.817 1.596 0.019 0.022 0.002
H17 0.813 -2.060 1.627 0.001 0.009 0.000
H18 1.249 -1.550 4.036 0.003 -0.005 0.013
H19 0.502 0.117 3.827 0.005 -0.020 -0.007